Computed conformers (gas phase, atoms numbered as in the SMILES, hydrogens last, ±0.004 eV)

C=CC(=C)/C=C\C(=O)OC

conformer: shape | relative energy (eV)
- 1: C1-C2-C3-C4 -174°; C2-C3-C5-C6 -131°; C5-C6-C7-O8 -14°; C6-C7-O9-C10 -180° | 0.000
- 2: C1-C2-C3-C4 175°; C2-C3-C5-C6 131°; C5-C6-C7-O8 -4°; C6-C7-O9-C10 179° | 0.003
- 3: C1-C2-C3-C4 175°; C2-C3-C5-C6 125°; C5-C6-C7-O8 146°; C6-C7-O9-C10 179° | 0.014
- 4: C1-C2-C3-C4 -179°; C2-C3-C5-C6 -89°; C5-C6-C7-O8 3°; C6-C7-O9-C10 180° | 0.019
- 5: C1-C2-C3-C4 169°; C2-C3-C5-C6 -54°; C5-C6-C7-O8 143°; C6-C7-O9-C10 175° | 0.026

C[C@@](CF)(C/C=N/O)c1cncnc1

- 1: C1-C2-C3-F4 176°; C1-C2-C5-C6 65°; C2-C5-C6-N7 -114°; C6-N7-O8-H23 179°; C1-C2-C9-C10 -175° | 0.000
- 2: C1-C2-C3-F4 59°; C1-C2-C5-C6 65°; C2-C5-C6-N7 113°; C6-N7-O8-H23 180°; C1-C2-C9-C10 14° | 0.014
- 3: C1-C2-C3-F4 169°; C1-C2-C5-C6 -66°; C2-C5-C6-N7 107°; C6-N7-O8-H23 -178°; C1-C2-C9-C10 1° | 0.020
- 4: C1-C2-C3-F4 -60°; C1-C2-C5-C6 62°; C2-C5-C6-N7 122°; C6-N7-O8-H23 178°; C1-C2-C9-C10 39° | 0.046
- 5: C1-C2-C3-F4 57°; C1-C2-C5-C6 176°; C2-C5-C6-N7 112°; C6-N7-O8-H23 -179°; C1-C2-C9-C10 -55° | 0.050

COc1nc([C@@H](F)OC)oc1C#CSC

- 1: C1-O2-C3-N4 1°; N4-C5-C6-F7 114°; C5-C6-O8-C9 172° | 0.000
- 2: C1-O2-C3-N4 -1°; N4-C5-C6-F7 117°; C5-C6-O8-C9 173° | 0.002
- 3: C1-O2-C3-N4 -2°; N4-C5-C6-F7 138°; C5-C6-O8-C9 -56° | 0.032
- 4: C1-O2-C3-N4 0°; N4-C5-C6-F7 -42°; C5-C6-O8-C9 171° | 0.047

CC(C)c1nc(Br)co1

conformer: shape; relative energy (eV)
- 1: C1-C2-C4-N5 118°; 0.000
- 2: C1-C2-C4-N5 -62°; 0.010

C=CC(C=C)C[C@@H](C=C)CO

conformer: shape | relative energy (eV)
- 1: C1-C2-C3-C4 -9°; C2-C3-C4-C5 117°; C2-C3-C6-C7 -171°; C3-C6-C7-C8 67°; C6-C7-C8-C9 -120° | 0.000
- 2: C1-C2-C3-C4 117°; C2-C3-C4-C5 113°; C2-C3-C6-C7 -175°; C3-C6-C7-C8 63°; C6-C7-C8-C9 -123° | 0.006
- 3: C1-C2-C3-C4 -4°; C2-C3-C4-C5 118°; C2-C3-C6-C7 -56°; C3-C6-C7-C8 -178°; C6-C7-C8-C9 11° | 0.049
- 4: C1-C2-C3-C4 -115°; C2-C3-C4-C5 -107°; C2-C3-C6-C7 -169°; C3-C6-C7-C8 65°; C6-C7-C8-C9 -117° | 0.059
- 5: C1-C2-C3-C4 103°; C2-C3-C4-C5 116°; C2-C3-C6-C7 -63°; C3-C6-C7-C8 -176°; C6-C7-C8-C9 -115° | 0.076

C[C@@H]1[C@@H](Cl)[C@@H](Cl)SC[C@@]1(O)NC(=O)c1ccncn1

- 1: C8-C9-O10-H28 -35°; C8-C9-N11-C12 64°; C9-N11-C12-O13 -3°; N11-C12-C14-C15 179°; C1 on C2 equatorial; Cl4 on C3 equatorial; Cl6 on C5 axial; O10 on C9 axial; N11 on C9 equatorial | 0.000
- 2: C8-C9-O10-H28 69°; C8-C9-N11-C12 -68°; C9-N11-C12-O13 -6°; N11-C12-C14-C15 -180°; hydrogen bond O10-H···O13 1.92 Å | 0.124
- 3: C8-C9-O10-H28 171°; C8-C9-N11-C12 -167°; C9-N11-C12-O13 3°; N11-C12-C14-C15 -180°; hydrogen bond O10-H···O13 1.98 Å | 0.144